**Calculated electron affinities of radicals (gas phase, 298.15 K, machine-learned potential, ±1.9 kJ/mol)**

radical	anion	electron affinity (kJ/mol)
CN(C)C(C)(C)CC[NH]	CN(C)C(C)(C)CC[NH-]	80
[NH]NC(=S)NF	[NH-]NC(=S)NF	171
[CH2]C(=O)CC(=NC)OC	[CH2-]C(=O)CC(=NC)OC	202
[CH2]C(=O)NCC(N)(O)S	[CH2-]C(=O)NCC(N)(O)S	213
CN=C([CH]C(C)=O)OC	CN=C([CH-]C(C)=O)OC	232
CC(=O)[CH]SCCO	CC(=O)[CH-]SCCO	235
[CH2]S(=O)C=NC(C)=O	[CH2-]S(=O)C=NC(C)=O	236
[CH2]C(=O)CSCCO	[CH2-]C(=O)CSCCO	247
CC(=O)CSCC[O]	CC(=O)CSCC[O-]	252
N[N]C(=S)NF	N[N-]C(=S)NF	253
[CH2]C(=O)N=CS(C)=O	[CH2-]C(=O)N=CS(C)=O	266
CC(=O)NCC(N)(O)[S]	CC(=O)NCC(N)(O)[S-]	282
[C]#CCC1C=CCCC1	[C-]#CCC1C=CCCC1	284
NNC(=S)[N]F	NNC(=S)[N-]F	303
CC(=O)[N]CC(N)(O)S	CC(=O)[N-]CC(N)(O)S	340